# Calculated tautomeric equilibria (isolated molecules, 298.15 K, from a machine-learned potential, ±1.7 kJ/mol)

tautomer A: tautomer B | ΔH (A to B) (kJ/mol) | ΔG (A to B) (kJ/mol)
CC(C)c1coc(=N)[nH]1: CC(C)c1coc(N)n1 | -41 | -39
CC(C)c1coc(=O)[nH]1: CC(C)c1coc(O)n1 | 40 | 40